## Calculated molecules in contact (gas phase, best geometry found, against the relaxed molecules far apart, ±0.1 kcal/mol)

{"pair": "NC/C=C/O with acetonitrile, CC#N", "energy_gained_on_contact_kcal_per_mol": 4.8}